## Electron affinities of radicals (computed, isolated molecules, 298.15 K, ±0.5 kcal/mol)

{"radical": "[NH]C1CCC(c2cccs2)CC1", "anion": "[NH-]C1CCC(c2cccs2)CC1", "electron_affinity_kcal_per_mol": 23.5}
{"radical": "[NH]C1CCCCC1", "anion": "[NH-]C1CCCCC1", "electron_affinity_kcal_per_mol": 18.9}
{"radical": "[NH]CC1CCC(B(O)O)CC1", "anion": "[NH-]CC1CCC(B(O)O)CC1", "electron_affinity_kcal_per_mol": 19.3}
{"radical": "NCC1CCC(B([O])O)CC1", "anion": "NCC1CCC(B([O-])O)CC1", "electron_affinity_kcal_per_mol": 70.7}
{"radical": "[NH]CC1CCC(C(=O)O)CC1", "anion": "[NH-]CC1CCC(C(=O)O)CC1", "electron_affinity_kcal_per_mol": 21.0}
{"radical": "NCC1CC[C](C(=O)O)CC1", "anion": "NCC1CC[C-](C(=O)O)CC1", "electron_affinity_kcal_per_mol": 38.3}
{"radical": "NCC1CCC(C([O])=O)CC1", "anion": "NCC1CCC(C(=O)[O-])CC1", "electron_affinity_kcal_per_mol": 80.4}
{"radical": "[NH]CC1CCC(C(N)=O)CC1", "anion": "[NH-]CC1CCC(C(N)=O)CC1", "electron_affinity_kcal_per_mol": 20.8}
{"radical": "NCC1CC[C](C(N)=O)CC1", "anion": "NCC1CC[C-](C(N)=O)CC1", "electron_affinity_kcal_per_mol": 33.5}
{"radical": "[NH]C(=O)C1CCC(CN)CC1", "anion": "[NH-]C(=O)C1CCC(CN)CC1", "electron_affinity_kcal_per_mol": 64.9}
{"radical": "[NH]CC1CCC(CO)CC1", "anion": "[NH-]CC1CCC(CO)CC1", "electron_affinity_kcal_per_mol": 20.6}
{"radical": "NCC1CCC(C[O])CC1", "anion": "NCC1CCC(C[O-])CC1", "electron_affinity_kcal_per_mol": 44.6}